**Isomers (calculated, gas phase, 298.15 K)**

C8H14N4SSi (±3 kJ/mol)

isomer	ΔH relative to the lowest isomer listed (kJ/mol)
Cc1nnc2c(n1)N([Si](C)(C)C)CS2	0
C#CC[Si](C)(C)NNc1ncc(N)s1	212

C8H14F3NO (±1 kJ/mol)

isomer	ΔH relative to the lowest isomer listed (kJ/mol)
ON[C@H]1CC[C@H](CCC(F)(F)F)C1	0
ON[C@H]1CC[C@@H](CCC(F)(F)F)C1	1

C14H20BrClOSi (±1.2 kJ/mol)

isomer	ΔH relative to the lowest isomer listed (kJ/mol)
CC[C@H]1[C@H]([Si](C)(C)C)Oc2ccccc2[C@@]1(Cl)Br	0
CC[C@H]1[C@@H]([Si](C)(C)C)Oc2ccccc2[C@]1(Cl)Br	1
CC[C@H]1[C@H]([Si](C)(C)C)Oc2ccccc2[C@]1(Cl)Br	1
CC[C@H]1[C@@H]([Si](C)(C)C)Oc2ccccc2[C@@]1(Cl)Br	3

C5H5N (±0.7 kJ/mol)

isomer	ΔH relative to the lowest isomer listed (kJ/mol)
C#C/N=C/C=C	0
C#C/N=C\C=C	4